Computed conformers (isolated molecules, atoms numbered as in the SMILES, hydrogens last, ±0.4 kJ/mol)

C=C[C@@H](O)N/C=C\Cc1ccccc1:

{"conformer": "1", "shape": "C1-C2-C3-O4 -1°; C2-C3-O4-H19 176°; C2-C3-N5-C6 170°; C3-N5-C6-C7 140°; C6-C7-C8-C9 96°", "relative_energy_kj_per_mol": 0.00}
{"conformer": "2", "shape": "C1-C2-C3-O4 2°; C2-C3-O4-H19 79°; C2-C3-N5-C6 151°; C3-N5-C6-C7 -155°; C6-C7-C8-C9 50°", "relative_energy_kj_per_mol": 0.13}
{"conformer": "3", "shape": "C1-C2-C3-O4 -3°; C2-C3-O4-H19 164°; C2-C3-N5-C6 91°; C3-N5-C6-C7 -148°; C6-C7-C8-C9 54°", "relative_energy_kj_per_mol": 0.46}
{"conformer": "4", "shape": "C1-C2-C3-O4 0°; C2-C3-O4-H19 177°; C2-C3-N5-C6 170°; C3-N5-C6-C7 141°; C6-C7-C8-C9 -144°", "relative_energy_kj_per_mol": 1.99}
{"conformer": "5", "shape": "C1-C2-C3-O4 120°; C2-C3-O4-H19 163°; C2-C3-N5-C6 168°; C3-N5-C6-C7 151°; C6-C7-C8-C9 -52°", "relative_energy_kj_per_mol": 4.01}

C=C[C@@H](O)N/C=C\OC:

{"conformer": "1", "shape": "C1-C2-C3-O4 2°; C2-C3-O4-H14 -162°; C2-C3-N5-C6 178°; C3-N5-C6-C7 -11°; C6-C7-O8-C9 -153°", "relative_energy_kj_per_mol": 0.00}
{"conformer": "2", "shape": "C1-C2-C3-O4 -1°; C2-C3-O4-H14 172°; C2-C3-N5-C6 171°; C3-N5-C6-C7 138°; C6-C7-O8-C9 158°", "relative_energy_kj_per_mol": 2.62}
{"conformer": "3", "shape": "C1-C2-C3-O4 -133°; C2-C3-O4-H14 173°; C2-C3-N5-C6 84°; C3-N5-C6-C7 -143°; C6-C7-O8-C9 -154°", "relative_energy_kj_per_mol": 5.74}
{"conformer": "4", "shape": "C1-C2-C3-O4 131°; C2-C3-O4-H14 165°; C2-C3-N5-C6 78°; C3-N5-C6-C7 -143°; C6-C7-O8-C9 176°", "relative_energy_kj_per_mol": 6.70}
{"conformer": "5", "shape": "C1-C2-C3-O4 114°; C2-C3-O4-H14 70°; C2-C3-N5-C6 57°; C3-N5-C6-C7 141°; C6-C7-O8-C9 -156°", "relative_energy_kj_per_mol": 9.24}

C=C[C@@H](O)N/C=C/P(C)C:

{"conformer": "1", "shape": "C1-C2-C3-O4 -2°; C2-C3-O4-H15 175°; C2-C3-N5-C6 173°; C3-N5-C6-C7 -14°; C6-C7-P8-C9 -131°", "relative_energy_kj_per_mol": 0.00}
{"conformer": "2", "shape": "C1-C2-C3-O4 -148°; C2-C3-O4-H15 179°; C2-C3-N5-C6 173°; C3-N5-C6-C7 -14°; C6-C7-P8-C9 -133°", "relative_energy_kj_per_mol": 1.77}
{"conformer": "3", "shape": "C1-C2-C3-O4 0°; C2-C3-O4-H15 180°; C2-C3-N5-C6 167°; C3-N5-C6-C7 149°; C6-C7-P8-C9 133°", "relative_energy_kj_per_mol": 3.72}
{"conformer": "4", "shape": "C1-C2-C3-O4 126°; C2-C3-O4-H15 173°; C2-C3-N5-C6 176°; C3-N5-C6-C7 -13°; C6-C7-P8-C9 127°", "relative_energy_kj_per_mol": 5.37}
{"conformer": "5", "shape": "C1-C2-C3-O4 0°; C2-C3-O4-H15 168°; C2-C3-N5-C6 -47°; C3-N5-C6-C7 162°; C6-C7-P8-C9 132°", "relative_energy_kj_per_mol": 12.25}

C=C[C@@H](O)N/C=C\P(C)C:

{"conformer": "1", "shape": "C1-C2-C3-O4 3°; C2-C3-O4-H15 -152°; C2-C3-N5-C6 167°; C3-N5-C6-C7 -7°; C6-C7-P8-C9 150°", "relative_energy_kj_per_mol": 0.00}
{"conformer": "2", "shape": "C1-C2-C3-O4 129°; C2-C3-O4-H15 -154°; C2-C3-N5-C6 168°; C3-N5-C6-C7 -4°; C6-C7-P8-C9 149°", "relative_energy_kj_per_mol": 5.97}
{"conformer": "3", "shape": "C1-C2-C3-O4 -2°; C2-C3-O4-H15 166°; C2-C3-N5-C6 93°; C3-N5-C6-C7 -149°; C6-C7-P8-C9 136°", "relative_energy_kj_per_mol": 6.11}
{"conformer": "4", "shape": "C1-C2-C3-O4 -4°; C2-C3-O4-H15 -63°; C2-C3-N5-C6 -59°; C3-N5-C6-C7 -151°; C6-C7-P8-C9 132°", "relative_energy_kj_per_mol": 9.56}

C=C[C@@H](O)N/C=C/SC:

{"conformer": "1", "shape": "C1-C2-C3-O4 -1°; C2-C3-O4-H14 176°; C2-C3-N5-C6 174°; C3-N5-C6-C7 -16°; C6-C7-S8-C9 110°", "relative_energy_kj_per_mol": 0.00}
{"conformer": "2", "shape": "C1-C2-C3-O4 133°; C2-C3-O4-H14 171°; C2-C3-N5-C6 81°; C3-N5-C6-C7 -148°; C6-C7-S8-C9 112°", "relative_energy_kj_per_mol": 8.15}
{"conformer": "3", "shape": "C1-C2-C3-O4 119°; C2-C3-O4-H14 71°; C2-C3-N5-C6 169°; C3-N5-C6-C7 -154°; C6-C7-S8-C9 114°", "relative_energy_kj_per_mol": 9.13}
{"conformer": "4", "shape": "C1-C2-C3-O4 125°; C2-C3-O4-H14 172°; C2-C3-N5-C6 -54°; C3-N5-C6-C7 149°; C6-C7-S8-C9 122°", "relative_energy_kj_per_mol": 10.54}
{"conformer": "5", "shape": "C1-C2-C3-O4 115°; C2-C3-O4-H14 63°; C2-C3-N5-C6 55°; C3-N5-C6-C7 149°; C6-C7-S8-C9 -112°", "relative_energy_kj_per_mol": 11.36}

C=C[C@@H](O)N/C=C\[SiH3]:

{"conformer": "1", "shape": "C1-C2-C3-O4 1°; C2-C3-O4-H13 180°; C2-C3-N5-C6 164°; C3-N5-C6-C7 153°", "relative_energy_kj_per_mol": 0.00}
{"conformer": "2", "shape": "C1-C2-C3-O4 -144°; C2-C3-O4-H13 -179°; C2-C3-N5-C6 164°; C3-N5-C6-C7 151°", "relative_energy_kj_per_mol": 0.80}
{"conformer": "3", "shape": "C1-C2-C3-O4 129°; C2-C3-O4-H13 169°; C2-C3-N5-C6 86°; C3-N5-C6-C7 -151°", "relative_energy_kj_per_mol": 4.39}
{"conformer": "4", "shape": "C1-C2-C3-O4 119°; C2-C3-O4-H13 70°; C2-C3-N5-C6 170°; C3-N5-C6-C7 -156°", "relative_energy_kj_per_mol": 5.12}
{"conformer": "5", "shape": "C1-C2-C3-O4 -3°; C2-C3-O4-H13 -63°; C2-C3-N5-C6 -59°; C3-N5-C6-C7 -156°", "relative_energy_kj_per_mol": 7.30}